Calculated reaction enthalpies from bond strengths (isolated molecules, 298.15 K, bond dissociation enthalpies in kcal/mol, machine-learned potential, ±0.4 kcal/mol)

OC=CBr + hydrogen fluoride, F -> OC(F)=CBr + hydrogen, [H][H]; broken C-H in OC=CBr 111.5, F-H in hydrogen fluoride, F 136.3; formed C-F in OC(F)=CBr 125.5, H-H in hydrogen, [H][H] 104.1; ΔH 247.8 - 229.6 = 18.2 kcal/mol

OC=CC1CC1 + hydrogen fluoride, F -> FC=CC1CC1 + water, O; broken C-O in OC=CC1CC1 109.5, F-H in hydrogen fluoride, F 136.3; formed C-F in FC=CC1CC1 124.1, O-H in water, O 118.6; ΔH 245.8 - 242.7 = 3.1 kcal/mol

OC=CCCO + hydrogen chloride, Cl -> OC=CCl + ethanol, CCO; broken C-C in OC=CCCO 105.1, Cl-H in hydrogen chloride, Cl 103.0; formed C-Cl in OC=CCl 97.8, C-H in ethanol, CCO 101.9; ΔH 208.1 - 199.7 = 8.4 kcal/mol

OC=CCF + methane, C -> CC=CO + fluoromethane, CF; broken C-C in OC=CCF 104.3, C-H in methane, C 104.7; formed C-C in CC=CO 102.1, C-H in fluoromethane, CF 101.0; ΔH 209.0 - 203.1 = 5.9 kcal/mol

OCC=COC(F)(F)F + chlorine, ClCl -> OCCl + FC(F)(F)OC=CCl; broken C-C in OCC=COC(F)(F)F 100.7, Cl-Cl in chlorine, ClCl 57.8; formed C-Cl in OCCl 83.2, C-Cl in FC(F)(F)OC=CCl 95.6; ΔH 158.5 - 178.8 = -20.3 kcal/mol